# Geometry (calculated, isolated molecules, Å, at the energy minimum)

18
C6H9BrN2
H -1.318 -2.553 2.360
H -0.536 -0.322 -2.413
N -1.187 0.375 0.813
C -1.140 -1.669 1.778
Br -3.257 0.060 2.720
H 0.696 0.893 -2.779
C 1.547 1.377 -0.216
H 0.858 2.183 0.034
H 2.243 1.735 -0.973
H 0.555 -2.264 0.632
H 1.460 -0.637 -0.958
C 0.761 0.176 -0.740
C -1.771 -0.461 1.719
C 0.005 0.536 -2.017
N -0.121 -1.557 0.857
C -0.188 -0.317 0.304
H -0.717 1.323 -1.803
H 2.110 1.122 0.681
SMILES: CC(C)c1nc(Br)c[nH]1